Calculated proton affinities of CC(C)c1cocc1S(C)(=O)=O (isolated molecules, 298.15 K, ±2 kJ/mol):

ion formed: atom; proton affinity (kJ/mol)
CC(C)c1cocc1S(C)(=O)=[OH+]: O; 822